## Vibrations, calculated (isolated molecules, harmonic)

### Cc1ccc(CC(C)(O)O)cc1, C10H14O2

Vibrational wavenumbers, cm⁻¹: 26, 45, 67, 80, 170, 239, 259, 275, 306, 332, 350, 392, 414, 431, 439, 482, 501, 559, 604, 651, 721, 774, 796, 843, 856, 860, 912, 962, 964, 974, 988, 1010, 1042, 1065, 1088, 1116, 1139, 1168, 1204, 1232, 1246, 1264, 1322, 1331, 1353, 1359, 1407, 1418, 1444, 1450, 1480, 1494, 1496, 1502, 1505, 1556, 1622, 1666, 3039, 3050, 3061, 3106, 3114, 3128, 3132, 3146, 3165, 3170, 3182, 3198, 3774, 3824
Zero-point energy: 582.2 kJ/mol
Entropy at 298.15 K (vibrations below 60 cm^-1 counted as 60): 457.1 J/(mol K)
Rotational constants (GHz): 2.431, 0.487, 0.458

### Cc1ccc(CC(O)(O)c2ccncc2)cc1, C14H15NO2

Vibrational wavenumbers, cm⁻¹: 26, 32, 33, 48, 69, 99, 171, 216, 237, 263, 312, 330, 348, 366, 387, 399, 415, 431, 468, 496, 508, 557, 594, 650, 657, 676, 722, 752, 768, 786, 829, 844, 857, 867, 896, 919, 965, 968, 988, 988, 1007, 1008, 1009, 1042, 1065, 1078, 1090, 1100, 1112, 1134, 1204, 1217, 1230, 1241, 1245, 1247, 1268, 1323, 1331, 1350, 1355, 1360, 1418, 1429, 1441, 1445, 1479, 1496, 1503, 1530, 1555, 1610, 1622, 1648, 1665, 3040, 3062, 3106, 3116, 3128, 3165, 3171, 3172, 3174, 3183, 3197, 3207, 3221, 3768, 3813
Zero-point energy: 689.7 kJ/mol
Entropy at 298.15 K (vibrations below 60 cm^-1 counted as 60): 522.1 J/(mol K)
Rotational constants (GHz): 1.638, 0.206, 0.196

### Cc1ccc(CC(O)O)cc1, C9H12O2

Vibrational wavenumbers, cm⁻¹: 14, 45, 74, 97, 172, 260, 324, 328, 359, 401, 418, 421, 454, 498, 562, 651, 665, 724, 770, 827, 851, 857, 914, 926, 966, 987, 1008, 1043, 1065, 1069, 1099, 1132, 1204, 1207, 1232, 1238, 1246, 1310, 1332, 1353, 1378, 1418, 1418, 1444, 1468, 1484, 1497, 1502, 1556, 1622, 1665, 3039, 3056, 3069, 3106, 3116, 3128, 3167, 3172, 3183, 3199, 3770, 3836
Zero-point energy: 510.8 kJ/mol
Entropy at 298.15 K (vibrations below 60 cm^-1 counted as 60): 432.0 J/(mol K)
Rotational constants (GHz): 2.482, 0.626, 0.580

### N#CC(O)(O)CC1CCC1, C7H11NO2

Vibrational wavenumbers, cm⁻¹: 48, 92, 107, 165, 199, 208, 288, 323, 365, 380, 409, 454, 512, 595, 612, 641, 779, 781, 814, 880, 912, 944, 968, 985, 1010, 1034, 1081, 1132, 1140, 1188, 1208, 1247, 1262, 1270, 1281, 1286, 1307, 1333, 1357, 1393, 1441, 1478, 1485, 1492, 1519, 2294, 3038, 3053, 3057, 3074, 3077, 3097, 3108, 3122, 3138, 3809, 3813
Zero-point energy: 461.1 kJ/mol
Entropy at 298.15 K (vibrations below 60 cm^-1 counted as 60): 414.8 J/(mol K)
Rotational constants (GHz): 3.034, 0.714, 0.684